Relaxed molecules, calculated positions (Å). Atoms in the order of the SMILES, hydrogens last

C/N=C(/CSC)C(C)=O

Bonds of each atom but hydrogen, with their lengths:
C1: N2 1.453, H10 1.088, H11 1.089, H12 1.089
N2: C1 1.453, C3 1.272
C3: N2 1.272, C4 1.502, C7 1.520
C4: C3 1.502, S5 1.810, H13 1.090, H14 1.088
S5: C4 1.810, C6 1.801
C6: S5 1.801, H15 1.088, H16 1.087, H17 1.086
C7: C3 1.520, C8 1.504, O9 1.212
C8: C7 1.504, H18 1.090, H19 1.091, H20 1.086
O9: C7 1.212

Angles: C1–N2–C3 121°, N2–C3–C4 118°, N2–C3–C7 125°, C4–C3–C7 116°, C3–C4–S5 111°, C4–S5–C6 99°, C3–C7–C8 117°, C3–C7–O9 120°, C8–C7–O9 123°

atom	x (Å)	y (Å)	z (Å)
C1	0.999	-0.847	2.247
N2	1.121	0.139	1.187
C3	0.564	-0.029	0.056
C4	0.720	1.042	-0.985
S5	-0.887	1.697	-1.501
C6	-1.491	2.264	0.098
C7	-0.312	-1.213	-0.318
C8	-0.069	-1.853	-1.657
O9	-1.161	-1.610	0.450
H10	1.947	-0.883	2.779
H11	0.239	-0.505	2.948
H12	0.724	-1.847	1.915
H13	1.177	0.650	-1.894
H14	1.349	1.832	-0.581
H15	-0.805	2.991	0.527
H16	-2.451	2.740	-0.084
H17	-1.627	1.432	0.783
H18	0.997	-2.016	-1.818
H19	-0.430	-1.188	-2.443
H20	-0.607	-2.795	-1.708

c1ccc([C@H](c2ccncc2)c2cccs2)cc1

Bonds of each atom but hydrogen, with their lengths:
C1: C2 1.389, C18 1.392, H19 1.082
C2: C1 1.389, C3 1.392, H20 1.081
C3: C2 1.392, C4 1.392, H21 1.082
C4: C3 1.392, C5 1.520, C17 1.395
C5: C4 1.520, C6 1.517, C12 1.508, H22 1.094
C6: C5 1.517, C7 1.390, C11 1.393
C7: C6 1.390, C8 1.392, H23 1.081
C8: C7 1.392, N9 1.334, H24 1.082
N9: C8 1.334, C10 1.337
C10: N9 1.337, C11 1.387, H25 1.083
C11: C6 1.393, C10 1.387, H26 1.082
C12: C5 1.508, C13 1.367, S16 1.722
C13: C12 1.367, C14 1.424, H27 1.080
C14: C13 1.424, C15 1.364, H28 1.079
C15: C14 1.364, S16 1.713, H29 1.076
S16: C12 1.722, C15 1.713
C17: C4 1.395, C18 1.389, H30 1.083
C18: C1 1.392, C17 1.389, H31 1.081

Angles: C2–C1–C18 120°, C1–C2–C3 120°, C2–C3–C4 120°, C3–C4–C5 122°, C3–C4–C17 119°, C5–C4–C17 119°, C4–C5–C6 112°, C4–C5–C12 110°, C6–C5–C12 113°, C5–C6–C7 123°, C5–C6–C11 120°, C7–C6–C11 117°, C6–C7–C8 119°, C7–C8–N9 124°, C8–N9–C10 116°, N9–C10–C11 124°, C6–C11–C10 119°, C5–C12–C13 129°, C5–C12–S16 120°, C13–C12–S16 111°, C12–C13–C14 113°, C13–C14–C15 112°, C14–C15–S16 111°, C12–S16–C15 92°, C4–C17–C18 121°, C1–C18–C17 120°

atom	x (Å)	y (Å)	z (Å)
C1	1.560	-0.867	3.424
C2	0.820	-1.662	2.558
C3	0.226	-1.105	1.429
C4	0.370	0.252	1.154
C5	-0.208	0.882	-0.103
C6	-1.502	0.213	-0.526
C7	-1.584	-0.669	-1.597
C8	-2.808	-1.264	-1.890
N9	-3.930	-1.040	-1.205
C10	-3.842	-0.188	-0.178
C11	-2.669	0.451	0.196
C12	0.827	0.903	-1.199
C13	1.942	0.125	-1.337
C14	2.659	0.390	-2.538
C15	2.074	1.367	-3.289
S16	0.653	1.966	-2.543
C17	1.113	1.045	2.029
C18	1.703	0.492	3.158
H19	2.018	-1.300	4.303
H20	0.699	-2.717	2.760
H21	-0.357	-1.730	0.765
H22	-0.455	1.918	0.146
H23	-0.715	-0.889	-2.201
H24	-2.887	-1.952	-2.721
H25	-4.759	-0.011	0.370
H26	-2.665	1.123	1.044
H27	2.241	-0.605	-0.600
H28	3.568	-0.116	-2.825
H29	2.403	1.772	-4.230
H30	1.233	2.100	1.818
H31	2.272	1.119	3.830

COC[C@H](Cl)CCCF

Bonds of each atom but hydrogen, with their lengths:
C1: O2 1.410, H10 1.093, H11 1.086, H12 1.093
O2: C1 1.410, C3 1.408
C3: O2 1.408, C4 1.516, H13 1.096, H14 1.095
C4: C3 1.516, Cl5 1.795, C6 1.515, H15 1.088
Cl5: C4 1.795
C6: C4 1.515, C7 1.522, H16 1.093, H17 1.092
C7: C6 1.522, C8 1.508, H18 1.090, H19 1.092
C8: C7 1.508, F9 1.388, H20 1.091, H21 1.091
F9: C8 1.388

Angles: C1–O2–C3 111°, O2–C3–C4 108°, C3–C4–Cl5 107°, C3–C4–C6 113°, Cl5–C4–C6 111°, C4–C6–C7 113°, C6–C7–C8 111°, C7–C8–F9 110°

atom	x (Å)	y (Å)	z (Å)
C1	1.811	-2.595	1.383
O2	0.933	-1.517	1.148
C3	0.038	-1.802	0.099
C4	-0.895	-0.616	-0.043
Cl5	-2.117	-1.054	-1.282
C6	-0.174	0.658	-0.433
C7	-1.078	1.882	-0.460
C8	-0.286	3.127	-0.769
F9	-1.124	4.233	-0.784
H10	1.259	-3.498	1.658
H11	2.461	-2.308	2.204
H12	2.418	-2.809	0.499
H13	0.576	-1.963	-0.842
H14	-0.543	-2.704	0.318
H15	-1.447	-0.474	0.884
H16	0.295	0.508	-1.409
H17	0.628	0.799	0.295
H18	-1.860	1.760	-1.209
H19	-1.567	2.006	0.509
H20	0.190	3.064	-1.749
H21	0.481	3.308	-0.014

N=C(CN)CB(O)O

Bonds of each atom but hydrogen, with their lengths:
N1: C2 1.276, H9 1.018
C2: N1 1.276, C3 1.514, C5 1.497
C3: C2 1.514, N4 1.472, H10 1.089, H11 1.090
N4: C3 1.472, H12 1.012, H13 1.013
C5: C2 1.497, B6 1.596, H14 1.096, H15 1.091
B6: C5 1.596, O7 1.349, O8 1.367
O7: B6 1.349, H16 0.984
O8: B6 1.367, H17 0.959

Angles: N1–C2–C3 116°, N1–C2–C5 126°, C3–C2–C5 118°, C2–C3–N4 107°, C2–C5–B6 117°, C5–B6–O7 126°, C5–B6–O8 115°, O7–B6–O8 119°

atom	x (Å)	y (Å)	z (Å)
N1	0.543	1.410	-1.648
C2	-0.166	0.754	-0.815
C3	-0.749	-0.545	-1.330
N4	0.286	-1.581	-1.184
C5	-0.401	1.111	0.620
B6	0.275	0.164	1.712
O7	0.752	-1.078	1.487
O8	0.341	0.685	2.974
H9	0.932	2.241	-1.206
H10	-1.612	-0.844	-0.736
H11	-1.060	-0.397	-2.364
H12	-0.063	-2.480	-1.490
H13	1.065	-1.340	-1.785
H14	-1.478	1.087	0.822
H15	-0.078	2.136	0.809
H16	0.676	-1.380	0.554
H17	0.740	0.058	3.580